## Bonds broken and formed, computed (isolated molecules, 298.15 K, bond dissociation enthalpies in kJ/mol, machine-learned potential, ±2 kJ/mol)

CCc1ccc(C(=O)O)cn1 + O -> CCO + O=C(O)c1cccnc1: ΔH 70.8 kJ/mol
  broken: C-C in CCc1ccc(C(=O)O)cn1 417.3, O-H in O 496.4
  formed: C-O in CCO 392.7, C-H in O=C(O)c1cccnc1 450.2

CCc1ccc(C(=O)O)nc1 + F -> O=C(O)F + CCc1cccnc1: ΔH 44.6 kJ/mol
  broken: C-C in CCc1ccc(C(=O)O)nc1 432.6, F-H in F 570.3
  formed: C-F in O=C(O)F 508.9, C-H in CCc1cccnc1 449.4